Calculated bond strengths of COc1ccc(CC(=O)CO)cc1 (gas phase, 298.15 K, ±0.6 kcal/mol)

| bond | radicals formed | bond dissociation enthalpy (kcal/mol) |
| --- | --- | --- |
| C-O | methyl radical, [CH3] + [O]c1ccc(CC(=O)CO)cc1 | 65.2 |
| C-O | methoxy radical, C[O] + O=C(CO)Cc1cc[c]cc1 | 102.1 |
| C-C | COc1cc[c]cc1 + [CH2]C(=O)CO | 97.8 |
| C-C | [CH2]c1ccc(OC)cc1 + O=[C]CO | 74.1 |
| C-C | COc1ccc(C[C]=O)cc1 + [CH2]O | 82.9 |
| C-O | [CH2]C(=O)Cc1ccc(OC)cc1 + hydroxyl radical, [OH] | 90.2 |
| C-H | [CH2]Oc1ccc(CC(=O)CO)cc1 + hydrogen atom, [H] | 97.8 |
| C-H | COc1[c]cc(CC(=O)CO)cc1 + hydrogen atom, [H] | 112.7 |
| C-H | COc1c[c]c(CC(=O)CO)cc1 + hydrogen atom, [H] | 112.6 |
| C-H | COc1ccc([CH]C(=O)CO)cc1 + hydrogen atom, [H] | 81.5 |
| C-H | COc1ccc(CC(=O)[CH]O)cc1 + hydrogen atom, [H] | 81.2 |
| O-H | COc1ccc(CC(=O)C[O])cc1 + hydrogen atom, [H] | 106.9 |